Conformers of OCCO/C=C/c1cccc2cncc(NO)c12, calculated (gas phase, atoms numbered as in the SMILES, hydrogens last, machine-learned potential, ±0.4 kJ/mol):

| conformer | shape | relative energy (kJ/mol) |
| --- | --- | --- |
| 1 | H19-O1-C2-C3 -57°; O1-C2-C3-O4 63°; C2-C3-O4-C5 -176°; C3-O4-C5-C6 -4°; C5-C6-C7-C8 -49° | 0.00 |
| 2 | H19-O1-C2-C3 -56°; O1-C2-C3-O4 63°; C2-C3-O4-C5 -177°; C3-O4-C5-C6 -3°; C5-C6-C7-C8 -49° | 2.17 |
| 3 | H19-O1-C2-C3 52°; O1-C2-C3-O4 -61°; C2-C3-O4-C5 -82°; C3-O4-C5-C6 -2°; C5-C6-C7-C8 -46° | 4.60 |
| 4 | H19-O1-C2-C3 -174°; O1-C2-C3-O4 72°; C2-C3-O4-C5 -95°; C3-O4-C5-C6 0°; C5-C6-C7-C8 51°; hydrogen bond N16-H···O1 2.12 Å | 4.62 |
| 5 | H19-O1-C2-C3 76°; O1-C2-C3-O4 -101°; C2-C3-O4-C5 81°; C3-O4-C5-C6 -2°; C5-C6-C7-C8 -59° | 4.64 |